Reaction thermochemistry, calculated (gas phase, 298.15 K, ±3 kJ/mol):

reaction: heat of reaction (kJ/mol), ΔG (kJ/mol)
- CS(=O)(=O)C1CCCC(C(=O)O)C1 + CO ⇌ COC(=O)C1CCCC(S(C)(=O)=O)C1 + O: -22, -16
- CS(=O)(=O)C1CCCC(C(F)(F)F)C1 + ClCl ⇌ CS(=O)(=O)C1CCCC(C(F)(F)F)C1Cl + Cl: -108, -103